# Calculated tautomers (gas phase, 298.15 K, ±0.5 kcal/mol)

tautomer A: tautomer B, ΔH (A to B) (kcal/mol), ΔG (A to B) (kcal/mol)
C=C(O)C=CCC1CC1C(=C)C: C=C(C)C1CC1C=CCC(C)=O, -10.3, -11.1
C=C(O)CC=CC1CC1C(=C)C: C=C(C)C1CC1C=CCC(C)=O, -12.6, -13.0
C=C(C)C1CC1C=CC=C(C)O: C=C(C)C1CC1C=CCC(C)=O, -6.1, -6.2
C=C(C)C1CC1CC=CC(C)=O: C=C(C)C1CC1C=CCC(C)=O, 0.4, 0.3
C=CC1CC1C(=C)O: C=CC1CC1C(C)=O, -16.0, -16.7
C=CC1CC1=C(C)O: C=CC1CC1C(C)=O, -21.6, -21.5